Molecules relaxed and distorted, computed positions (Å). Atoms in the order of the SMILES, hydrogens last

**C[Si](C)(C)/C=C/O[Si](C)(C)C**

141.7 kJ/mol higher:
Positions:
C1 1.205 -3.330 -0.584
Si2 -0.092 -2.080 -1.339
C3 0.468 -1.759 -3.051
C4 -1.805 -2.847 -1.258
C5 -0.058 -0.469 -0.375
C6 -1.134 0.050 0.227
O7 -1.201 1.141 0.926
Si8 -0.110 2.268 1.455
C9 1.165 1.384 2.494
C10 -1.000 3.614 2.248
C11 0.827 2.890 -0.171
H12 1.232 -4.223 -1.097
H13 2.169 -2.799 -0.460
H14 0.906 -3.556 0.546
H15 0.553 -2.760 -3.627
H16 -0.268 -1.185 -3.540
H17 1.448 -1.288 -3.140
H18 -1.766 -3.793 -1.782
H19 -2.071 -3.077 -0.150
H20 -2.535 -2.248 -1.730
H21 0.877 0.034 -0.163
H22 -2.049 -0.427 0.128
H23 1.673 0.580 1.984
H24 1.883 2.119 2.778
H25 0.621 0.945 3.308
H26 -0.344 4.364 2.622
H27 -1.659 4.043 1.641
H28 -1.504 3.132 3.052
H29 1.496 3.755 0.172
H30 -0.032 3.439 -0.751
H31 1.450 2.211 -0.738

Relaxed:
Positions:
C1 1.167 -3.310 -0.484
Si2 -0.051 -2.122 -1.257
C3 0.457 -1.811 -3.030
C4 -1.766 -2.863 -1.219
C5 -0.037 -0.524 -0.319
C6 -1.146 0.014 0.207
O7 -1.261 1.173 0.895
Si8 -0.074 2.249 1.351
C9 1.149 1.417 2.479
C10 -1.012 3.566 2.258
C11 0.768 2.973 -0.142
H12 1.219 -4.242 -1.048
H13 2.170 -2.880 -0.461
H14 0.886 -3.550 0.542
H15 0.511 -2.745 -3.591
H16 -0.257 -1.156 -3.531
H17 1.438 -1.336 -3.081
H18 -1.780 -3.808 -1.765
H19 -2.089 -3.068 -0.197
H20 -2.502 -2.204 -1.681
H21 0.900 0.013 -0.198
H22 -2.109 -0.475 0.115
H23 1.697 0.617 1.982
H24 1.876 2.143 2.846
H25 0.640 0.988 3.344
H26 -0.339 4.347 2.616
H27 -1.752 4.032 1.607
H28 -1.534 3.149 3.119
H29 1.464 3.755 0.168
H30 0.037 3.426 -0.813
H31 1.330 2.233 -0.712

**COC[C@H](Br)CCBr**

35.1 kJ/mol higher:
Positions:
C1 -1.692 0.661 -2.339
O2 -1.196 0.417 -1.041
C3 0.171 0.741 -0.946
C4 0.598 0.492 0.486
Br5 2.462 1.064 0.630
C6 0.451 -0.956 0.898
C7 0.830 -1.256 2.330
Br8 -0.320 -0.321 3.594
H9 -1.177 0.042 -3.079
H10 -2.749 0.410 -2.333
H11 -1.572 1.713 -2.614
H12 0.766 0.120 -1.628
H13 0.339 1.790 -1.209
H14 0.051 1.146 1.160
H15 1.077 -1.576 0.249
H16 -0.464 -1.202 0.743
H17 0.712 -2.310 2.559
H18 1.841 -0.938 2.562

Relaxed:
Positions:
C1 -1.692 0.661 -2.339
O2 -1.196 0.417 -1.041
C3 0.171 0.741 -0.946
C4 0.598 0.492 0.486
Br5 2.462 1.064 0.630
C6 0.451 -0.956 0.898
C7 0.830 -1.256 2.330
Br8 -0.320 -0.321 3.594
H9 -1.177 0.042 -3.079
H10 -2.749 0.410 -2.333
H11 -1.572 1.713 -2.614
H12 0.766 0.120 -1.628
H13 0.339 1.790 -1.209
H14 0.051 1.146 1.160
H15 1.077 -1.576 0.249
H16 -0.589 -1.236 0.722
H17 0.712 -2.310 2.559
H18 1.841 -0.938 2.562

**C=CC(C=C)OC/C=C\c1ccncc1**

28.1 kJ/mol higher:
Positions:
C1 -1.692 0.354 3.948
C2 -1.314 1.009 2.853
C3 -0.474 0.431 1.755
C4 0.790 1.227 1.575
C5 1.127 1.834 0.438
O6 -0.169 -0.921 2.073
C7 0.323 -1.645 0.952
C8 -0.812 -2.018 0.044
C9 -1.005 -1.616 -1.219
C10 -0.110 -0.753 -2.008
C11 1.271 -0.934 -2.076
C12 2.038 -0.035 -2.809
N13 1.536 1.006 -3.476
C14 0.208 1.156 -3.434
C15 -0.728 0.328 -2.733
H16 -1.410 -0.676 4.106
H17 -2.293 0.843 4.700
H18 -1.598 2.044 2.706
H19 -1.045 0.470 0.818
H20 1.436 1.275 2.445
H21 0.489 1.779 -0.436
H22 2.042 2.401 0.348
H23 1.085 -1.063 0.434
H24 0.788 -2.539 1.362
H25 -1.589 -2.610 0.513
H26 -1.933 -1.893 -1.706
H27 1.745 -1.769 -1.582
H28 3.112 -0.160 -2.864
H29 -0.192 1.996 -3.987
H30 -1.710 0.495 -2.737

Relaxed:
Positions:
C1 -1.692 0.354 3.948
C2 -1.314 1.009 2.853
C3 -0.474 0.431 1.755
C4 0.790 1.227 1.575
C5 1.127 1.834 0.438
O6 -0.169 -0.921 2.073
C7 0.323 -1.645 0.952
C8 -0.812 -2.018 0.044
C9 -1.005 -1.616 -1.219
C10 -0.110 -0.753 -2.008
C11 1.271 -0.934 -2.076
C12 2.038 -0.035 -2.809
N13 1.536 1.006 -3.476
C14 0.208 1.156 -3.434
C15 -0.644 0.314 -2.734
H16 -1.410 -0.676 4.106
H17 -2.293 0.843 4.700
H18 -1.598 2.044 2.706
H19 -1.045 0.470 0.818
H20 1.436 1.275 2.445
H21 0.489 1.779 -0.436
H22 2.042 2.401 0.348
H23 1.085 -1.063 0.434
H24 0.788 -2.539 1.362
H25 -1.589 -2.610 0.513
H26 -1.933 -1.893 -1.706
H27 1.745 -1.769 -1.582
H28 3.112 -0.160 -2.864
H29 -0.192 1.996 -3.987
H30 -1.710 0.495 -2.737